Calculated forces (±0.009 eV/Å), one bond to hydrogen stretched or pressed. Atoms in the order of the SMILES, hydrogens last

| molecule | bond | relaxed length (Å) | length (Å) | force on H, away from its neighbour (eV/Å) | energy above the relaxed shape (eV) |
| --- | --- | --- | --- | --- | --- |
| C#C/C(C)=C/[S@](C)=O | C5–H13 | 1.085 | 1.409 | -4.639 | 1.020 |